Isomers of C2H5O5P, computed (isolated molecules, 298.15 K, ±0.4 kcal/mol):

| isomer | enthalpy above the lowest of these (kcal/mol) |
| --- | --- |
| O=P(O)(O)O/C=C\O | 27.3 |
| O=CCOP(=O)(O)O | 20.8 |
| O=C(O)CP(=O)(O)O | 10.8 |
| acetyl phosphate (CC(=O)OP(=O)(O)O) | 0.0 |